Torsional profiles of C=C([C@@H]1CO1)[C@@H]1CO1, calculated (isolated molecules, the rest relaxed at each angle, atoms numbered as in the SMILES, hydrogens last, ±0.004 eV):

{"c1_c2_c3_c4_angle_degrees": -150, "energy_ev": 0.000}
{"c1_c2_c3_c4_angle_degrees": -120, "energy_ev": 0.041}
{"c1_c2_c3_c4_angle_degrees": -90, "energy_ev": 0.113}
{"c1_c2_c3_c4_angle_degrees": -60, "energy_ev": 0.095}
{"c1_c2_c3_c4_angle_degrees": -30, "energy_ev": 0.085}
{"c1_c2_c3_c4_angle_degrees": 0, "energy_ev": 0.132}
{"c1_c2_c3_c4_angle_degrees": 30, "energy_ev": 0.109}
{"c1_c2_c3_c4_angle_degrees": 60, "energy_ev": 0.046}
{"c1_c2_c3_c4_angle_degrees": 90, "energy_ev": 0.060}
{"c1_c2_c3_c4_angle_degrees": 120, "energy_ev": 0.147}
{"c1_c2_c3_c4_angle_degrees": 150, "energy_ev": 0.188}
{"c1_c2_c3_c4_angle_degrees": 180, "energy_ev": 0.062}